Computed geometry (isolated molecules, Å, at the energy minimum):

Cc1cc(C[C@H](O)S(=O)(=O)N[C@H]2CC[C@H](C)N2)ccc1S, C14H22N2O3S2

43
C14H22N2O3S2
H 0.6198 4.6599 -0.8377
C 0.9105 0.6175 1.9554
O 1.5792 -3.0003 -2.0580
H -1.1708 -1.7219 2.2134
C -0.7404 -1.3508 -2.7856
C -0.5756 0.2527 2.0504
H -2.0094 0.6402 -1.4565
H 2.7236 1.7309 -2.2707
C 1.6154 -0.7176 2.1816
C -0.1714 -0.0432 -2.3108
C 0.7214 -1.6969 1.4251
N 1.1608 -1.7768 0.0398
C -1.3624 3.0320 -0.4045
H -1.2706 -3.3360 -2.1790
H 1.1888 1.3802 2.6801
H -0.5112 -0.1751 4.1705
N -0.6407 -1.1503 1.5686
H -1.1638 0.8796 1.3797
C 1.1687 0.2756 -2.5319
C 1.6892 1.4806 -2.0769
H -1.5247 3.9537 -0.9671
S 0.6489 -2.9479 -0.9739
C -1.1248 0.3827 3.4610
H 1.6044 -0.9782 3.2400
H 1.8046 -0.4229 -3.0597
H -1.1417 1.4270 3.7708
H 0.7540 -2.7100 1.8135
H -0.1105 -1.7687 -3.5690
H -1.4298 -1.5932 0.0256
H -2.1445 0.0001 3.5166
C -0.9284 -2.4160 -1.6975
H 1.1399 1.0077 0.9621
H 1.3859 -0.9090 -0.4298
H -0.9267 3.3119 0.5562
C -0.4656 2.0869 -1.1477
C 0.8850 2.3846 -1.3831
C -0.9664 0.8774 -1.6278
H 2.6447 -0.7417 1.8332
H -1.7361 -1.1884 -3.2010
S 1.6743 3.8424 -0.7673
O -1.8578 -2.0677 -0.7254
H -2.3349 2.5772 -0.2282
O 0.3891 -4.0883 -0.1543

Rotational constants (GHz): 0.368, 0.230, 0.185

Cc1cc(C[C@H](O)S(=O)(=O)N[C@@H]2CC[C@H](C)N2)ccc1S, C14H22N2O3S2

43
C14H22N2O3S2
C -2.8739 -2.2918 -1.4361
H -2.5229 -2.2055 -2.4639
C -4.1995 -1.0910 0.3963
C -3.4825 1.1214 -0.1645
C 2.6039 0.7105 -0.2612
N -2.4054 1.4792 0.7730
H 5.0003 -1.4031 2.8043
O -0.7186 3.2253 1.2365
H 1.6706 2.5360 0.3512
C 3.3452 0.5655 0.9093
O -0.1857 0.0839 -0.8730
N -2.9687 0.1599 -1.1414
C 0.1577 1.0508 0.0638
H -3.3699 -1.3658 1.0496
H -5.0244 -1.7775 0.5727
H -4.6109 -1.0634 -1.7034
H 6.2424 -0.3779 2.1019
O -1.4232 2.8090 -1.1219
C 4.6678 -1.1700 -0.0781
H 4.8885 0.3448 2.9851
H -2.0025 -2.3562 -0.7849
S -1.1103 2.3299 0.1905
H -3.8521 2.0153 -0.6645
C 4.3858 -0.3545 1.0263
C -3.7303 -1.1037 -1.0511
C 3.9282 -1.0412 -1.2531
H -3.4449 -3.2161 -1.3513
H -4.6371 0.6736 1.6437
H -1.1612 -0.0365 -0.8879
H 2.3342 -0.0192 -2.2590
C -4.5769 0.3725 0.5996
H 4.1514 -1.6879 -2.0906
C 5.1726 -0.4503 2.2994
C 1.4770 1.7047 -0.3265
H -5.5403 0.5788 0.1329
H 1.3676 2.0990 -1.3369
H 3.1212 1.2037 1.7568
H -2.9642 0.5517 -2.0727
H 0.2133 0.6513 1.0831
C 2.9093 -0.1043 -1.3477
S 6.0058 -2.3296 -0.0944
H -2.7261 1.9310 1.6201
H 5.8887 -2.7524 1.1682

Rotational constants (GHz): 0.477, 0.117, 0.104

Cc1cc(CCC[C@H]2CCCNCC2)[nH]c1OCCl, C15H25ClN2O

44
C15H25ClN2O
C -1.1704 1.9626 -2.8800
H -3.9431 -2.5526 -2.5876
N -2.2590 0.9718 -1.2320
H -2.2907 -1.9924 -3.0542
H 2.0894 -2.7820 1.8142
H 0.3872 -3.1613 2.0128
C 3.1205 -0.4716 3.0227
C 2.2186 0.4816 2.2376
C -1.3235 1.9367 -1.5157
C -0.6490 2.7094 -0.4333
H -0.2483 -0.8760 1.4316
C 0.0356 1.8146 0.6046
C -3.1261 -1.8765 -2.3690
C -2.0340 0.9801 -3.4597
H -1.3132 0.2700 -5.3539
H 2.5904 -0.5358 0.4155
C 0.7139 -1.2661 1.0927
H 3.0488 -2.2468 4.2182
C -2.2257 0.6642 -4.9057
H 3.8440 0.0940 3.6117
H 0.0897 3.3606 -0.9031
C -2.6734 0.3942 -2.4026
H 1.9477 1.6177 -0.3286
C 2.3826 -1.4056 3.9796
O -3.6304 -0.5849 -2.3831
H -2.5091 1.5539 -5.4675
H 3.7063 -1.0592 2.3121
H 0.4451 2.4450 1.3955
H -3.0144 -0.0753 -5.0374
H -0.7150 1.1803 1.0838
H 0.7529 0.4752 -0.9097
H 0.5449 -1.7192 0.1118
H -0.5094 2.6237 -3.4160
H 1.3801 0.7970 2.8620
N 1.0963 -1.8440 3.4527
H 2.1822 -0.8785 4.9142
H 2.7889 1.3809 1.9892
C 1.7112 -0.1203 0.9228
H -1.3695 3.3600 0.0691
C 1.1151 -2.3520 2.0834
Cl -2.4972 -2.3455 -0.7459
H -2.5302 0.6500 -0.3210
H 0.7025 -2.5341 4.0739
C 1.1377 0.9560 -0.0059

Rotational constants (GHz): 0.535, 0.181, 0.147

Cc1cc(CCCO)cc(S(=O)(=O)c2sccc2C(C)(C)C)c1, C18H24O3S2

47
C18H24O3S2
C -2.7249 -3.6499 0.7889
C -0.0205 2.7982 -2.1544
H 2.4772 -1.0306 0.6954
C 0.8842 0.3940 0.6271
C -1.3468 -0.3225 2.1579
H 2.0985 1.2868 -2.8940
S 0.3707 0.0306 2.2785
C 2.4300 0.0416 -1.1795
C -3.7476 0.1429 2.2650
H -0.2574 -3.0146 3.1083
H 4.2931 -1.0181 -1.0143
S -2.3363 1.0208 2.5938
H -3.1458 -3.1678 -0.0941
H -0.2342 -3.7720 0.0172
H -0.6288 1.8959 0.3434
H -0.7537 -2.1652 -0.5051
O 1.0898 -1.1265 2.7213
C -1.0948 -3.5424 2.6588
C 0.6523 1.7027 -1.3740
H 2.3872 5.3150 -1.9574
H -2.3315 -4.6208 0.4892
C 0.5600 4.1820 -1.8451
C 3.5976 -0.6870 -1.7829
H 2.6205 3.6091 -1.5913
H -4.7162 0.5934 2.4048
C 1.7547 1.0250 -1.8998
C -3.4762 -1.1316 1.8517
C -0.4614 -2.7615 0.3603
H 0.4339 4.4083 -0.7832
H 0.4470 -2.3462 0.7830
H -1.8987 -3.6157 3.3922
H -1.0871 2.8040 -1.9263
H 1.9232 4.6463 -4.1028
H -0.0056 4.9354 -2.4005
O 0.4451 1.2523 3.0274
O 2.3140 3.9736 -3.5422
H 4.1337 -0.0502 -2.4840
C 1.9821 -0.2734 0.1027
C 2.0345 4.3067 -2.1869
C -1.5863 -2.8248 1.3952
H -0.7748 -4.5538 2.4019
H 3.2591 -1.5694 -2.3274
H -4.2534 -1.8375 1.6112
H 0.0854 2.5997 -3.2207
C -2.0851 -1.4354 1.7773
C 0.2192 1.3816 -0.0918
H -3.5259 -3.8290 1.5055

Rotational constants (GHz): 0.355, 0.143, 0.127

Cc1cc(CCO)ncc1C(=O)O, C9H11NO3

24
C9H11NO3
H 1.3357 2.7347 1.6679
H 2.1365 -0.7650 -1.2271
C 1.1916 -0.5124 -0.7684
O 1.8286 3.4488 -0.2148
H 1.9653 2.5616 -0.5721
O 1.7976 -3.0482 -1.4380
H -2.8745 -1.6347 0.8953
H -1.6559 -2.8931 1.1789
C 0.2702 -1.5220 -0.4918
H -2.0610 0.4975 0.8546
C 0.6022 -2.9268 -0.8219
C -0.9508 -1.1737 0.1103
H 1.9137 -3.9933 -1.5949
N 0.9929 0.7763 -0.5011
C -0.3765 2.5810 0.3716
C -2.0235 -2.1584 0.4659
H 0.6459 4.2851 1.1846
H -0.7365 3.0807 -0.5311
H -2.3480 -2.7173 -0.4087
C 0.8953 3.2867 0.8300
H -1.1518 2.6819 1.1327
O -0.0880 -3.8863 -0.5818
C -0.1681 1.1218 0.0743
C -1.1411 0.1753 0.3855

Rotational constants (GHz): 1.698, 0.444, 0.358

Cc1cc(CCOC(C)(C)C)nc(C(F)F)c1, C13H19F2NO

36
C13H19F2NO
H 4.1980 0.1430 -1.1792
O 1.3261 1.5157 -0.0681
C -1.6571 -1.6770 1.1987
H -0.0108 1.3941 2.9575
H 2.5440 0.7297 -3.0263
H 1.6395 0.2192 1.5306
H 1.6488 -1.2274 0.0494
C -2.5982 -1.4223 0.2119
H 0.9349 1.3192 -2.5781
H 3.9458 1.7234 -0.4239
F -0.5615 -3.7278 0.8841
C -3.7514 0.2344 -1.2993
C 2.1267 0.6744 -0.9111
H -3.4057 1.0621 -1.9155
H 2.0898 1.9087 1.8105
H 3.7131 0.2372 0.5107
H -3.2064 -2.2258 -0.1781
N -0.8695 -0.7514 1.7428
H -3.9625 -0.6167 -1.9433
C -1.4230 -3.0698 1.7091
H 2.3578 2.3235 -2.2728
C -1.9066 0.8503 0.3050
C -0.9918 0.5043 1.2949
H -4.6875 0.5379 -0.8294
C -0.0319 1.5021 1.8726
H 2.1253 -1.3554 -1.6398
H 0.5220 -0.7324 -1.2161
C 1.5725 -0.7460 -0.9246
H -1.9564 1.8759 -0.0357
F -2.5769 -3.7864 1.7124
H -0.3406 2.5176 1.6266
C 1.3630 1.2538 1.3216
C -2.7363 -0.1180 -0.2530
C 1.9842 1.3008 -2.2866
H -1.0014 -3.0671 2.7110
C 3.5841 0.6963 -0.4689

Rotational constants (GHz): 0.628, 0.292, 0.257